Tautomers, calculated (isolated molecules, 298.15 K, ±2 kJ/mol)

tautomer A: tautomer B | ΔH (A to B) (kJ/mol) | ΔG (A to B) (kJ/mol)
CC(=O)OC1CC(Cl)OC1=O: CC(=O)OC1=C(O)OC(Cl)C1 | 96 | 95
CC(=O)OC1CC(Cl)OC1=O: C=C(O)OC1CC(Cl)OC1=O | 111 | 114
CC(=O)OC1CC(Cl)OC1=O: C=C(O)OC1=C(O)OC(Cl)C1 | 218 | 217
CN(C)c1cscc1C(N)=O: CN(C)c1cscc1C(=N)O | 50 | 51
CC(C)(C)C1CCC(CN)CC1[N+](=O)[O-]: CC(C)(C)C1CCC(CN)CC1=[N+]([O-])O | 50 | 49
COC(=O)COC(=O)OC: COC(=O)OC=C(O)OC | 112 | 112
CC(=O)C1C(F)(F)NC2SCCC21[N+](=O)[O-]: CC(O)=C1C(F)(F)NC2SCCC12[N+](=O)[O-] | 15 | 19
CC(=O)C1C(F)(F)NC2SCCC21[N+](=O)[O-]: C=C(O)C1C(F)(F)NC2SCCC21[N+](=O)[O-] | 48 | 55
Oc1cscc1-c1ccccc1: O=C1CSC=C1c1ccccc1 | 1 | 0
COc1ccc(C(=S)Cc2ccc(Cl)cc2)cc1: COc1ccc(C(S)=Cc2ccc(Cl)cc2)cc1 | 3 | 2
O=C(C=CO)Cc1ccncc1: OC=CC(O)=Cc1ccncc1 | 59 | 56
O=C(C=CO)Cc1ccncc1: O=CCC(=O)Cc1ccncc1 | 17 | 12
O=C(C=CO)Cc1ccncc1: O=C(C=CO)C=C1C=CNC=C1 | 40 | 42
O=C(C=CO)Cc1ccncc1: O=CC=C(O)Cc1ccncc1 | 0 | 1